Deprotonation enthalpies (calculated, gas phase, 298.15 K, ±0.6 kcal/mol):

O=C(NC1CCCCC1)c1ncccn1

| ion formed | atom | deprotonation enthalpy (kcal/mol) |
| --- | --- | --- |
| O=C([N-]C1CCCCC1)c1ncccn1 | N | 357.5 |

O=C(NC1CCCCC1C=NO)c1ccnnn1

| ion formed | atom | deprotonation enthalpy (kcal/mol) |
| --- | --- | --- |
| O=C([N-]C1CCCCC1C=NO)c1ccnnn1 | N | 345.0 |
| O=C(NC1CCCCC1C=N[O-])c1ccnnn1 | O | 349.3 |